## Computed heats of reaction (isolated molecules, 298.15 K, ±0.7 kcal/mol)

| reaction | type | ΔH (kcal/mol) | Gibbs energy of reaction (kcal/mol) |
| --- | --- | --- | --- |
| CN(C)CC(=O)OCC(N)=O + water, O = CN(C)CC(=O)O + NC(=O)CO | hydrolysis of the C(=O)-O bond | 1.9 | -0.2 |
| CN(C)CC(=O)OCC(N)=O + methane, C = acetamide, CC(N)=O + COC(=O)CN(C)C | exchange of groups with methane | 4.8 | 0.6 |
| CCN1CCC(C(C)C)C1 + chlorine, ClCl = CCN1CCC(C(C)C)C1Cl + hydrogen chloride, Cl | chlorination of a saturated carbon | -37.8 | -37.1 |
| CCN1CCC(C(C)C)C1 + chlorine, ClCl = CCN1CC(C(C)C)CC1Cl + hydrogen chloride, Cl | chlorination of a saturated carbon | -37.5 | -36.7 |
| C#CC1CCC(=O)CC1 + methylamine, CN = C#CC1CCC(=NC)CC1 + water, O | imine formation with methylamine | -0.2 | 1.0 |
| C#CC1CCC(=O)CC1 + chlorine, ClCl = C#CC1(Cl)CCC(=O)CC1 + hydrogen chloride, Cl | chlorination of a saturated carbon | -28.8 | -28.1 |